Computed positions (pm), relaxed molecules. Atoms in the order of the SMILES, hydrogens last

# C=CO[C@@H](/C=C\P(C)C)[S@](C)=O

atom,x (pm),y (pm),z (pm)
C1,324.4,-119.8,306.8
C2,244.0,-50.5,227.1
O3,157.2,-112.9,141.5
C4,65.3,-28.5,76.6
C5,10.3,-96.8,-42.9
C6,-36.4,-33.2,-151.0
P7,-31.4,147.2,-176.5
C8,6.0,144.9,-356.6
C9,-211.4,181.1,-184.9
S10,-67.9,16.7,199.1
C11,-137.0,-147.8,218.5
O12,-168.1,97.5,125.4
H13,393.4,-67.1,370.5
H14,322.4,-227.7,308.6
H15,243.5,57.7,222.9
H16,108.6,68.4,50.9
H17,6.0,-204.9,-36.0
H18,-78.1,-94.1,-230.9
H19,-3.5,246.0,-396.1
H20,108.4,111.7,-372.7
H21,-61.9,79.3,-411.5
H22,-262.4,112.5,-252.8
H23,-225.9,283.2,-220.3
H24,-252.9,171.8,-84.8
H25,-211.8,-140.8,296.9
H26,-183.4,-177.2,124.6
H27,-57.7,-216.5,247.6

# C[Si](C)(C)CC(=O)CCC#N

atom,x (pm),y (pm),z (pm)
C1,41.3,-104.2,-157.6
Si2,111.9,-89.7,14.4
C3,23.3,-204.3,131.0
C4,295.2,-123.8,11.9
C5,90.9,88.7,78.0
C6,-52.6,127.4,85.5
O7,-123.3,100.0,180.3
C8,-109.7,202.4,-33.9
C9,-262.0,194.8,-38.8
C10,-306.3,59.4,-72.3
N11,-336.4,-48.3,-101.5
H12,62.3,-203.4,-197.9
H13,85.3,-31.3,-225.8
H14,-67.0,-91.4,-158.2
H15,33.7,-307.9,98.4
H16,-83.1,-180.6,135.2
H17,63.2,-196.5,232.2
H18,338.9,-112.9,111.2
H19,314.8,-225.8,-21.9
H20,347.5,-55.9,-55.6
H21,146.8,155.5,12.3
H22,134.0,91.3,178.2
H23,-65.2,165.0,-126.1
H24,-78.7,306.7,-23.9
H25,-301.7,263.4,-113.4
H26,-303.3,221.2,58.3